Enthalpies of homolysis, calculated (isolated molecules, 298.15 K, some bonds left out, from a machine-learned potential, ±0.5 kcal/mol):

C=CC(CC)SC#N:

bond: radicals formed; enthalpy of homolysis (kcal/mol)
C-S: C=C[CH]CC + N#C[S]; 58.1
C-C: C=C[CH]SC#N + ethyl radical, [CH2]C; 74.7
C-H: C=C[C](CC)SC#N + hydrogen atom, [H]; 83.6
C-C: [CH2]C(C=C)SC#N + methyl radical, [CH3]; 89.8
C-C: vinyl radical, [CH]=C + CC[CH]SC#N; 96.6
C-H: C=CC([CH]C)SC#N + hydrogen atom, [H]; 97.7
C-H: [CH2]CC(C=C)SC#N + hydrogen atom, [H]; 102.2
C-S: C=CC([S])CC + [C]#N; 103.0
C-H: C=[C]C(CC)SC#N + hydrogen atom, [H]; 108.1
C-H: [CH]=CC(CC)SC#N + hydrogen atom, [H]; 111.7

C=CC(CF)SC#N:

C-S: C=C[CH]CF + N#C[S]; 55.5
C-C: C=C[CH]SC#N + [CH2]F; 74.7
C-H: C=C[C](CF)SC#N + hydrogen atom, [H]; 85.6
C-C: vinyl radical, [CH]=C + N#CS[CH]CF; 96.6
C-H: C=CC([CH]F)SC#N + hydrogen atom, [H]; 98.5
C-S: C=CC([S])CF + [C]#N; 101.4
C-H: C=[C]C(CF)SC#N + hydrogen atom, [H]; 108.5
C-F: [CH2]C(C=C)SC#N + fluorine atom, [F]; 110.1
C-H: [CH]=CC(CF)SC#N + hydrogen atom, [H]; 111.1

C=CC(CN)SC#N:

C-S: C=C[CH]CN + N#C[S]; 58.9
C-C: C=C[CH]SC#N + [CH2]N; 68.5
C-H: C=C[C](CN)SC#N + hydrogen atom, [H]; 85.7
C-N: [CH2]C(C=C)SC#N + amino radical, [NH2]; 86.2
C-C: vinyl radical, [CH]=C + N#CS[CH]CN; 98.3
N-H: C=CC(C[NH])SC#N + hydrogen atom, [H]; 101.1
C-S: C=CC([S])CN + [C]#N; 102.7
C-H: C=[C]C(CN)SC#N + hydrogen atom, [H]; 109.6
C-H: [CH]=CC(CN)SC#N + hydrogen atom, [H]; 111.5

C=CC(COC)SC#N:

C-S: C=C[CH]COC + N#C[S]; 57.9
C-C: C=C[CH]SC#N + [CH2]OC; 71.5
C-H: C=C[C](COC)SC#N + hydrogen atom, [H]; 84.7
C-O: C=CC(C[O])SC#N + methyl radical, [CH3]; 84.9
C-O: [CH2]C(C=C)SC#N + methoxy radical, C[O]; 85.1
C-H: C=CC([CH]OC)SC#N + hydrogen atom, [H]; 92.8
C-C: vinyl radical, [CH]=C + COC[CH]SC#N; 97.4
C-H: [CH2]OCC(C=C)SC#N + hydrogen atom, [H]; 97.6
C-S: C=CC([S])COC + [C]#N; 102.7
C-H: C=[C]C(COC)SC#N + hydrogen atom, [H]; 110.5
C-H: [CH]=CC(COC)SC#N + hydrogen atom, [H]; 112.1

C=CC(O)SC#N:

C-S: C=C[CH]O + N#C[S]; 52.9
C-O: C=C[CH]SC#N + hydroxyl radical, [OH]; 80.5
C-H: C=C[C](O)SC#N + hydrogen atom, [H]; 82.2
C-C: vinyl radical, [CH]=C + N#CS[CH]O; 96.5
C-S: C=CC(O)[S] + [C]#N; 101.9
O-H: C=CC([O])SC#N + hydrogen atom, [H]; 107.0
C-H: C=[C]C(O)SC#N + hydrogen atom, [H]; 111.0
C-H: [CH]=CC(O)SC#N + hydrogen atom, [H]; 112.6

C=CC(SC#N)B(O)O:

C-S: C=C[CH]B(O)O + N#C[S]; 53.6
C-H: C=C[C](SC#N)B(O)O + hydrogen atom, [H]; 79.4
C-B: C=C[CH]SC#N + O[B]O; 88.1
C-C: vinyl radical, [CH]=C + N#CS[CH]B(O)O; 89.2
C-S: C=CC([S])B(O)O + [C]#N; 101.2
C-H: C=[C]C(SC#N)B(O)O + hydrogen atom, [H]; 106.3
C-H: [CH]=CC(SC#N)B(O)O + hydrogen atom, [H]; 111.0
O-H: C=CC(SC#N)B([O])O + hydrogen atom, [H]; 115.8
B-O: C=CC([B]O)SC#N + hydroxyl radical, [OH]; 150.5

C=CC(SC#N)C(=O)O:

C-S: C=C[CH]C(=O)O + N#C[S]; 48.7
C-C: C=C[CH]SC#N + O=[C]O; 72.9
C-H: C=C[C](SC#N)C(=O)O + hydrogen atom, [H]; 81.2
C-C: vinyl radical, [CH]=C + N#CS[CH]C(=O)O; 89.3
C-S: C=CC([S])C(=O)O + [C]#N; 101.2
C-O: C=CC([C]=O)SC#N + hydroxyl radical, [OH]; 108.8
C-H: C=[C]C(SC#N)C(=O)O + hydrogen atom, [H]; 110.6
O-H: C=CC(SC#N)C([O])=O + hydrogen atom, [H]; 111.7
C-H: [CH]=CC(SC#N)C(=O)O + hydrogen atom, [H]; 112.4

C=CC(SC#N)C(C)=O:

C-S: C=C[CH]C(C)=O + N#C[S]; 50.7
C-C: C=C[CH]SC#N + acetyl radical, C[C]=O; 66.6
C-H: C=C[C](SC#N)C(C)=O + hydrogen atom, [H]; 80.9
C-C: C=CC([C]=O)SC#N + methyl radical, [CH3]; 86.9
C-C: vinyl radical, [CH]=C + CC(=O)[CH]SC#N; 88.3
C-H: [CH2]C(=O)C(C=C)SC#N + hydrogen atom, [H]; 96.1
C-S: C=CC([S])C(C)=O + [C]#N; 102.2
C-H: C=[C]C(SC#N)C(C)=O + hydrogen atom, [H]; 109.3
C-H: [CH]=CC(SC#N)C(C)=O + hydrogen atom, [H]; 112.4